# Computed enthalpies of isomers (isolated molecules, 298.15 K, ±0.18 kcal/mol)

## C5H10O2

isomer: ΔH relative to the lowest isomer listed (kcal/mol)
- CC/C=C/OCO: 0.2
- CC/C=C\OCO: 0.0

## C8H13NS

- C[C@H]1C[C@@H](C#N)CC[C@H]1S: 1.3
- C[C@H]1C[C@H](C#N)CC[C@H]1S: 0.8
- C[C@H]1C[C@@H](C#N)CC[C@@H]1S: 0.3
- C[C@H]1C[C@H](C#N)CC[C@@H]1S: 0.0